Reaction enthalpies from bond strengths (computed, gas phase, 298.15 K, bond dissociation enthalpies in kJ/mol, from a machine-learned potential, ±1.9 kJ/mol)

C=CCC(F)F + F (hydrogen fluoride) -> FC(F)F (fluoroform) + C=CC (propene): ΔH 10.9 kJ/mol
  broken: C-C in C=CCC(F)F 339.8, F-H in F (hydrogen fluoride) 570.3
  formed: C-F in FC(F)F (fluoroform) 533.6, C-H in C=CC (propene) 365.6

C=CCC1CCC1 (allylcyclobutane) + Br (hydrogen bromide) -> C=CCC1CCC1Br + [H][H] (hydrogen): ΔH 39.6 kJ/mol
  broken: C-H in C=CCC1CCC1 (allylcyclobutane) 419.5, Br-H in Br (hydrogen bromide) 364.7
  formed: C-Br in C=CCC1CCC1Br 309.2, H-H in [H][H] (hydrogen) 435.4